**Bond dissociation enthalpies of O=C(CO)CC(F)(F)F (calculated, isolated molecules, 298.15 K, ±2 kJ/mol)**

bond,radicals formed,bond dissociation enthalpy (kJ/mol)
C-C,O=[C]CC(F)(F)F + [CH2]O,345
C-O,[CH2]C(=O)CC(F)(F)F + hydroxyl radical ([OH]),372
C-C,O=[C]CO + [CH2]C(F)(F)F,357
C-C,[CH2]C(=O)CO + F[C](F)F,381
C-F,O=C(CO)C[C](F)F + fluorine atom ([F]),529
C-H,O=C([CH]O)CC(F)(F)F + hydrogen atom ([H]),334
O-H,[O]CC(=O)CC(F)(F)F + hydrogen atom ([H]),452
C-H,O=C([CH]C(F)(F)F)CO + hydrogen atom ([H]),411